Reaction energies, calculated (isolated molecules, 298.15 K, ±2 kJ/mol):

| reaction | type | ΔH (kJ/mol) | Gibbs energy of reaction (kJ/mol) |
| --- | --- | --- | --- |
| CCC(OC)(OC)B(O)O + CCl = COC(CCCl)(OC)B(O)O + C | reverse of the exchange of groups with methane | -16 | -11 |
| COC(CC(Cl)Cl)(OC)B(O)O + Cl = COC(CCCl)(OC)B(O)O + ClCl | reverse of the chlorination of a saturated carbon | 106 | 101 |
| C=C(O)O + Cl = OC(O)CCl | reverse of the loss of hydrogen chloride | -46 | -1 |
| OC(O)(Cl)CCl + Cl = OC(O)CCl + ClCl | reverse of the chlorination of a saturated carbon | 137 | 135 |
| OCC=CC1CCC1 + O = OCC(O)CC1CCC1 | reverse of the loss of water | -48 | 0 |
| OC(Cl)C(O)CC1CCC1 + Cl = OCC(O)CC1CCC1 + ClCl | reverse of the chlorination of a saturated carbon | 147 | 141 |
| NC1CCN(S)CC1 + Br = SN1CCC(Br)CC1 + N | reverse of the exchange of bromine for amino | -21 | -23 |
| SN1CC=CCC1 + Br = SN1CCC(Br)CC1 | reverse of the loss of hydrogen bromide | -78 | -32 |